# Calculated electron affinities of radicals (gas phase, 298.15 K, ±2 kJ/mol)

radical	anion	electron affinity (kJ/mol)
N#C[CH]c1cccc(Cc2ccccc2)c1	N#C[CH-]c1cccc(Cc2ccccc2)c1	196.9
Fc1cccc([S])c1	Fc1cccc([S-])c1	249.1
N#Cc1cccc(C([NH])=O)c1	N#Cc1cccc(C([NH-])=O)c1	337.1